# Calculated geometry of CC(C)([C@@H](O)[C@@H]1CC[C@@H]2CCC[C@@H]2C1)[C@@]1(Br)CCOC1, C17H29BrO2 (isolated molecules, Å, at the energy minimum)

49
CC(C)([C@@H](O)[C@@H]1CC[C@@H]2CCC[C@@H]2C1)[C@@]1(Br)CCOC1 C17H29BrO2
H -5.50 3.05 -1.09
Br -2.22 0.87 -2.74
H 0.17 -0.56 1.45
H 2.90 -4.16 -0.20
C -0.23 0.90 -0.12
C 0.70 -0.11 0.60
C 1.11 -1.22 -0.36
H 0.14 2.37 1.12
H -1.52 3.32 -1.46
H 1.73 1.33 1.88
H 5.19 -1.58 0.25
C -2.40 3.01 -0.91
H 0.24 -1.67 -0.83
H 4.07 -0.44 -0.47
H 2.27 -0.84 2.78
C -2.13 -0.82 -0.00
H 1.29 -2.85 1.02
C 2.82 -0.51 1.89
H -4.53 0.46 -1.04
H -1.41 0.59 2.26
C -4.11 1.41 -0.71
H 2.53 1.00 0.36
H -4.83 2.31 -2.55
H -2.02 2.16 1.72
H 1.90 -3.53 -1.50
O -3.55 3.55 -1.52
C 1.94 -2.31 0.32
H -0.05 0.81 -1.19
H -2.31 3.39 0.12
H -1.60 -1.42 0.74
C 2.58 -3.25 -0.70
C -2.59 1.49 -0.88
C -2.09 1.09 1.57
O 0.09 2.26 0.16
C 1.97 0.53 1.17
H -1.90 -1.21 -0.99
C 4.16 -1.46 -0.10
H 3.57 -1.95 -2.14
H 3.57 -2.50 1.68
C -1.75 0.66 0.13
C -4.61 2.60 -1.52
H -3.19 -0.95 0.17
H 1.69 -0.76 -1.17
C 3.15 -1.72 1.03
H 3.74 -0.04 2.26
H 4.64 -3.14 -1.44
H -3.10 0.77 1.84
H -4.35 1.56 0.34
C 3.81 -2.47 -1.22

Rotational constants (GHz): 0.581, 0.147, 0.134